## Deprotonation enthalpy by substituent, computed (gas phase, 298.15 K, from a machine-learned potential, ±2 kJ/mol)

substituent	molecule	product	deprotonation enthalpy (kJ/mol)
sulfooxy	CS(=O)(=O)COC(=O)COS(=O)(=O)O	CS(=O)(=O)[CH-]OC(=O)COS(=O)(=O)O	1437
cyano	CS(=O)(=O)COC(=O)CC#N	CS(=O)(=O)[CH-]OC(=O)CC#N	1465
nitro	CS(=O)(=O)COC(=O)C[N+](=O)[O-]	CS(=O)(=O)[CH-]OC(=O)C[N+](=O)[O-]	1479
methylsulfonyl	CS(=O)(=O)COC(=O)CS(C)(=O)=O	CS(=O)(=O)[CH-]OC(=O)CS(C)(=O)=O	1487
hydroxy	CS(=O)(=O)COC(=O)CO	CS(=O)(=O)[CH-]OC(=O)CO	1494
formyl	CS(=O)(=O)COC(=O)CC=O	CS(=O)(=O)[CH-]OC(=O)CC=O	1497
acetamido	CC(=O)NCC(=O)OCS(C)(=O)=O	CC(=O)NCC(=O)O[CH-]S(C)(=O)=O	1502
mercapto	CS(=O)(=O)COC(=O)CS	CS(=O)(=O)[CH-]OC(=O)CS	1503
dimethoxyphosphoryloxy	COP(=O)(OC)OCC(=O)OCS(C)(=O)=O	COP(=O)(OC)OCC(=O)O[CH-]S(C)(=O)=O	1505
methylthio	CSCC(=O)OCS(C)(=O)=O	CSCC(=O)O[CH-]S(C)(=O)=O	1505
methoxy	COCC(=O)OCS(C)(=O)=O	COCC(=O)O[CH-]S(C)(=O)=O	1508
methoxycarbonyl	COC(=O)CC(=O)OCS(C)(=O)=O	COC(=O)CC(=O)O[CH-]S(C)(=O)=O	1510
phenyl	CS(=O)(=O)COC(=O)Cc1ccccc1	CS(=O)(=O)[CH-]OC(=O)Cc1ccccc1	1511
amino	CS(=O)(=O)COC(=O)CN	CS(=O)(=O)[CH-]OC(=O)CN	1512
dimethylamino	CN(C)CC(=O)OCS(C)(=O)=O	CN(C)CC(=O)O[CH-]S(C)(=O)=O	1512
ethyl	CCCC(=O)OCS(C)(=O)=O	CCCC(=O)O[CH-]S(C)(=O)=O	1517
tert-butyl	CC(C)(C)CC(=O)OCS(C)(=O)=O	CC(C)(C)CC(=O)O[CH-]S(C)(=O)=O	1517
H	CC(=O)OCS(C)(=O)=O	CC(=O)O[CH-]S(C)(=O)=O	1519
methyl	CCC(=O)OCS(C)(=O)=O	CCC(=O)O[CH-]S(C)(=O)=O	1520
benzyl	CS(=O)(=O)COC(=O)CCc1ccccc1	CS(=O)(=O)[CH-]OC(=O)CCc1ccccc1	1520